## Bond lengths and angles (computed, gas phase, atoms numbered as in the SMILES, hydrogens last)

### C1CCCC(NC[C@H]2CN[C@@H]3CCSCC[C@H]23)CC1

{"bond": "C1-C2", "length_angstrom": 1.525}
{"bond": "C2-C3", "length_angstrom": 1.528}
{"bond": "C3-C4", "length_angstrom": 1.529}
{"bond": "C4-C5", "length_angstrom": 1.529}
{"bond": "C5-N6", "length_angstrom": 1.464}
{"bond": "N6-C7", "length_angstrom": 1.454}
{"bond": "C7-C8", "length_angstrom": 1.515}
{"bond": "C8-C9", "length_angstrom": 1.525}
{"bond": "C9-N10", "length_angstrom": 1.455}
{"bond": "N10-C11", "length_angstrom": 1.463}
{"bond": "C11-C12", "length_angstrom": 1.519}
{"bond": "C12-C13", "length_angstrom": 1.527}
{"bond": "C13-S14", "length_angstrom": 1.804}
{"bond": "S14-C15", "length_angstrom": 1.803}
{"bond": "C15-C16", "length_angstrom": 1.526}
{"bond": "C16-C17", "length_angstrom": 1.527}
{"bond": "C5-C18", "length_angstrom": 1.529}
{"bond": "C18-C19", "length_angstrom": 1.529}
{"bond": "C19-C1", "length_angstrom": 1.528}
{"bond": "C17-C8", "length_angstrom": 1.548}
{"bond": "C17-C11", "length_angstrom": 1.551}

{"angle": "C2-C1-C19", "value_degrees": 115.8}
{"angle": "C1-C2-C3", "value_degrees": 115.6}
{"angle": "C2-C3-C4", "value_degrees": 112.8}
{"angle": "C3-C4-C5", "value_degrees": 115.4}
{"angle": "C4-C5-N6", "value_degrees": 110.3}
{"angle": "C4-C5-C18", "value_degrees": 114.3}
{"angle": "N6-C5-C18", "value_degrees": 107.3}
{"angle": "C5-N6-C7", "value_degrees": 114.7}
{"angle": "N6-C7-C8", "value_degrees": 111.2}
{"angle": "C7-C8-C9", "value_degrees": 114.6}
{"angle": "C7-C8-C17", "value_degrees": 112.7}
{"angle": "C9-C8-C17", "value_degrees": 104.2}
{"angle": "C8-C9-N10", "value_degrees": 101.6}
{"angle": "C9-N10-C11", "value_degrees": 105.1}

### C1CCCC(O[C@H]2CCC[C@H]3CCCC[C@H]3C2)CC1

{"bond": "C1-C2", "length_angstrom": 1.528}
{"bond": "C2-C3", "length_angstrom": 1.532}
{"bond": "C3-C4", "length_angstrom": 1.529}
{"bond": "C4-C5", "length_angstrom": 1.522}
{"bond": "C5-O6", "length_angstrom": 1.424}
{"bond": "O6-C7", "length_angstrom": 1.424}
{"bond": "C7-C8", "length_angstrom": 1.525}
{"bond": "C8-C9", "length_angstrom": 1.529}
{"bond": "C9-C10", "length_angstrom": 1.530}
{"bond": "C10-C11", "length_angstrom": 1.534}
{"bond": "C11-C12", "length_angstrom": 1.530}
{"bond": "C12-C13", "length_angstrom": 1.523}
{"bond": "C13-C14", "length_angstrom": 1.523}
{"bond": "C14-C15", "length_angstrom": 1.523}
{"bond": "C15-C16", "length_angstrom": 1.532}
{"bond": "C16-C17", "length_angstrom": 1.535}
{"bond": "C5-C18", "length_angstrom": 1.528}
{"bond": "C18-C19", "length_angstrom": 1.528}
{"bond": "C19-C1", "length_angstrom": 1.526}
{"bond": "C17-C7", "length_angstrom": 1.521}
{"bond": "C16-C11", "length_angstrom": 1.536}

{"angle": "C2-C1-C19", "value_degrees": 115.9}
{"angle": "C1-C2-C3", "value_degrees": 113.0}
{"angle": "C2-C3-C4", "value_degrees": 115.7}
{"angle": "C3-C4-C5", "value_degrees": 115.9}
{"angle": "C4-C5-O6", "value_degrees": 105.7}
{"angle": "C4-C5-C18", "value_degrees": 114.6}
{"angle": "O6-C5-C18", "value_degrees": 111.0}
{"angle": "C5-O6-C7", "value_degrees": 114.2}
{"angle": "O6-C7-C8", "value_degrees": 108.8}
{"angle": "O6-C7-C17", "value_degrees": 107.5}
{"angle": "C8-C7-C17", "value_degrees": 114.8}
{"angle": "C7-C8-C9", "value_degrees": 116.7}
{"angle": "C8-C9-C10", "value_degrees": 112.9}
{"angle": "C9-C10-C11", "value_degrees": 116.7}

### C1CCCC(O[C@H]2CCC[C@@H]3CCCC[C@H]3C2)CC1

{"bond": "C1-C2", "length_angstrom": 1.528}
{"bond": "C2-C3", "length_angstrom": 1.525}
{"bond": "C3-C4", "length_angstrom": 1.528}
{"bond": "C4-C5", "length_angstrom": 1.528}
{"bond": "C5-O6", "length_angstrom": 1.424}
{"bond": "O6-C7", "length_angstrom": 1.424}
{"bond": "C7-C8", "length_angstrom": 1.524}
{"bond": "C8-C9", "length_angstrom": 1.529}
{"bond": "C9-C10", "length_angstrom": 1.531}
{"bond": "C10-C11", "length_angstrom": 1.538}
{"bond": "C11-C12", "length_angstrom": 1.529}
{"bond": "C12-C13", "length_angstrom": 1.524}
{"bond": "C13-C14", "length_angstrom": 1.524}
{"bond": "C14-C15", "length_angstrom": 1.524}
{"bond": "C15-C16", "length_angstrom": 1.529}
{"bond": "C16-C17", "length_angstrom": 1.531}
{"bond": "C5-C18", "length_angstrom": 1.522}
{"bond": "C18-C19", "length_angstrom": 1.529}
{"bond": "C19-C1", "length_angstrom": 1.531}
{"bond": "C17-C7", "length_angstrom": 1.520}
{"bond": "C16-C11", "length_angstrom": 1.532}

{"angle": "C2-C1-C19", "value_degrees": 113.0}
{"angle": "C1-C2-C3", "value_degrees": 115.9}
{"angle": "C2-C3-C4", "value_degrees": 115.8}
{"angle": "C3-C4-C5", "value_degrees": 113.0}
{"angle": "C4-C5-O6", "value_degrees": 111.0}
{"angle": "C4-C5-C18", "value_degrees": 114.6}
{"angle": "O6-C5-C18", "value_degrees": 105.6}
{"angle": "C5-O6-C7", "value_degrees": 114.2}
{"angle": "O6-C7-C8", "value_degrees": 109.2}
{"angle": "O6-C7-C17", "value_degrees": 107.3}
{"angle": "C8-C7-C17", "value_degrees": 114.7}
{"angle": "C7-C8-C9", "value_degrees": 116.2}
{"angle": "C8-C9-C10", "value_degrees": 113.1}
{"angle": "C9-C10-C11", "value_degrees": 116.7}

### C1CCCC(OC[C@H]2CCC[C@H]3CCCC[C@H]32)CC1

{"bond": "C1-C2", "length_angstrom": 1.530}
{"bond": "C2-C3", "length_angstrom": 1.530}
{"bond": "C3-C4", "length_angstrom": 1.528}
{"bond": "C4-C5", "length_angstrom": 1.524}
{"bond": "C5-O6", "length_angstrom": 1.422}
{"bond": "O6-C7", "length_angstrom": 1.412}
{"bond": "C7-C8", "length_angstrom": 1.517}
{"bond": "C8-C9", "length_angstrom": 1.528}
{"bond": "C9-C10", "length_angstrom": 1.525}
{"bond": "C10-C11", "length_angstrom": 1.525}
{"bond": "C11-C12", "length_angstrom": 1.528}
{"bond": "C12-C13", "length_angstrom": 1.546}
{"bond": "C13-C14", "length_angstrom": 1.529}
{"bond": "C14-C15", "length_angstrom": 1.522}
{"bond": "C15-C16", "length_angstrom": 1.537}
{"bond": "C16-C17", "length_angstrom": 1.539}
{"bond": "C5-C18", "length_angstrom": 1.521}
{"bond": "C18-C19", "length_angstrom": 1.529}
{"bond": "C19-C1", "length_angstrom": 1.529}
{"bond": "C17-C8", "length_angstrom": 1.535}
{"bond": "C17-C12", "length_angstrom": 1.534}

{"angle": "C2-C1-C19", "value_degrees": 115.2}
{"angle": "C1-C2-C3", "value_degrees": 115.1}
{"angle": "C2-C3-C4", "value_degrees": 113.3}
{"angle": "C3-C4-C5", "value_degrees": 116.2}
{"angle": "C4-C5-O6", "value_degrees": 110.6}
{"angle": "C4-C5-C18", "value_degrees": 115.3}
{"angle": "O6-C5-C18", "value_degrees": 106.0}
{"angle": "C5-O6-C7", "value_degrees": 114.5}
{"angle": "O6-C7-C8", "value_degrees": 109.1}
{"angle": "C7-C8-C9", "value_degrees": 109.9}
{"angle": "C7-C8-C17", "value_degrees": 112.6}
{"angle": "C9-C8-C17", "value_degrees": 112.1}
{"angle": "C8-C9-C10", "value_degrees": 111.7}
{"angle": "C9-C10-C11", "value_degrees": 111.2}

### C1CCCC(OC[C@H]2CCC[C@@H]3CCCC[C@H]32)CC1

{"bond": "C1-C2", "length_angstrom": 1.531}
{"bond": "C2-C3", "length_angstrom": 1.530}
{"bond": "C3-C4", "length_angstrom": 1.527}
{"bond": "C4-C5", "length_angstrom": 1.519}
{"bond": "C5-O6", "length_angstrom": 1.422}
{"bond": "O6-C7", "length_angstrom": 1.414}
{"bond": "C7-C8", "length_angstrom": 1.522}
{"bond": "C8-C9", "length_angstrom": 1.532}
{"bond": "C9-C10", "length_angstrom": 1.525}
{"bond": "C10-C11", "length_angstrom": 1.523}
{"bond": "C11-C12", "length_angstrom": 1.524}
{"bond": "C12-C13", "length_angstrom": 1.526}
{"bond": "C13-C14", "length_angstrom": 1.524}
{"bond": "C14-C15", "length_angstrom": 1.525}
{"bond": "C15-C16", "length_angstrom": 1.525}
{"bond": "C16-C17", "length_angstrom": 1.527}
{"bond": "C5-C18", "length_angstrom": 1.526}
{"bond": "C18-C19", "length_angstrom": 1.530}
{"bond": "C19-C1", "length_angstrom": 1.529}
{"bond": "C17-C8", "length_angstrom": 1.539}
{"bond": "C17-C12", "length_angstrom": 1.535}

{"angle": "C2-C1-C19", "value_degrees": 115.2}
{"angle": "C1-C2-C3", "value_degrees": 115.1}
{"angle": "C2-C3-C4", "value_degrees": 113.5}
{"angle": "C3-C4-C5", "value_degrees": 116.7}
{"angle": "C4-C5-O6", "value_degrees": 105.0}
{"angle": "C4-C5-C18", "value_degrees": 115.0}
{"angle": "O6-C5-C18", "value_degrees": 111.7}
{"angle": "C5-O6-C7", "value_degrees": 114.4}
{"angle": "O6-C7-C8", "value_degrees": 111.4}
{"angle": "C7-C8-C9", "value_degrees": 113.1}
{"angle": "C7-C8-C17", "value_degrees": 115.0}
{"angle": "C9-C8-C17", "value_degrees": 110.9}
{"angle": "C8-C9-C10", "value_degrees": 113.5}
{"angle": "C9-C10-C11", "value_degrees": 110.4}

### C1CCC[C@H](OCc2nc3c([nH]2)CNCN3)NCC1

{"bond": "C1-C2", "length_angstrom": 1.537}
{"bond": "C2-C3", "length_angstrom": 1.533}
{"bond": "C3-C4", "length_angstrom": 1.525}
{"bond": "C4-C5", "length_angstrom": 1.514}
{"bond": "C5-O6", "length_angstrom": 1.448}
{"bond": "O6-C7", "length_angstrom": 1.414}
{"bond": "C7-C8", "length_angstrom": 1.493}
{"bond": "C8:N9", "length_angstrom": 1.321}
{"bond": "N9:C10", "length_angstrom": 1.370}
{"bond": "C10:C11", "length_angstrom": 1.365}
{"bond": "C11:N12", "length_angstrom": 1.383}
{"bond": "C11-C13", "length_angstrom": 1.492}
{"bond": "C13-N14", "length_angstrom": 1.470}
{"bond": "N14-C15", "length_angstrom": 1.450}
{"bond": "C15-N16", "length_angstrom": 1.469}
{"bond": "C5-N17", "length_angstrom": 1.427}
{"bond": "N17-C18", "length_angstrom": 1.463}
{"bond": "C18-C19", "length_angstrom": 1.524}
{"bond": "C19-C1", "length_angstrom": 1.530}
{"bond": "N12:C8", "length_angstrom": 1.357}
{"bond": "N16-C10", "length_angstrom": 1.397}

{"angle": "C2-C1-C19", "value_degrees": 114.8}
{"angle": "C1-C2-C3", "value_degrees": 115.2}
{"angle": "C2-C3-C4", "value_degrees": 117.4}
{"angle": "C3-C4-C5", "value_degrees": 115.8}
{"angle": "C4-C5-O6", "value_degrees": 104.3}
{"angle": "C4-C5-N17", "value_degrees": 113.0}
{"angle": "O6-C5-N17", "value_degrees": 115.2}
{"angle": "C5-O6-C7", "value_degrees": 113.3}
{"angle": "O6-C7-C8", "value_degrees": 112.8}
{"angle": "C7-C8-N9", "value_degrees": 125.8}
{"angle": "C7-C8-N12", "value_degrees": 122.3}
{"angle": "N9-C8-N12", "value_degrees": 111.9}
{"angle": "C8-N9-C10", "value_degrees": 104.6}
{"angle": "N9-C10-C11", "value_degrees": 111.7}